# Vibrations, calculated (gas phase, harmonic)

## O=C(O)Cc1cc([C@@H]2CO2)on1, C7H7NO4

Frequencies (harmonic, cm-1): 28, 44, 65, 69, 143, 167, 291, 322, 347, 430, 453, 518, 621, 643, 665, 676, 709, 796, 825, 873, 898, 900, 946, 960, 992, 1022, 1048, 1098, 1154, 1161, 1168, 1177, 1220, 1256, 1277, 1308, 1411, 1430, 1456, 1482, 1526, 1546, 1660, 1823, 3058, 3119, 3126, 3160, 3222, 3295, 3772
Zero-point energy: 367 kJ/mol
Entropy at 298.15 K (vibrations below 60 cm^-1 counted as 60): 438.0 J/(mol K)
Rotational constants (GHz): 2.135, 0.482, 0.416

## O=C(O)c1cc(CCO)on1, C6H7NO4

Frequencies (harmonic, cm-1): 31, 74, 110, 121, 167, 210, 305, 348, 376, 402, 480, 535, 597, 634, 642, 713, 747, 791, 841, 867, 938, 980, 1010, 1019, 1068, 1097, 1116, 1198, 1214, 1218, 1308, 1361, 1363, 1394, 1433, 1468, 1504, 1512, 1520, 1642, 1845, 3019, 3059, 3115, 3116, 3292, 3728, 3829
Zero-point energy: 355 kJ/mol
Entropy at 298.15 K (vibrations below 60 cm^-1 counted as 60): 417.6 J/(mol K)
Rotational constants (GHz): 3.313, 0.541, 0.485

## O=C(O)c1cc(CCl)on1, C5H4ClNO3

Frequencies (harmonic, cm-1): 42, 68, 104, 161, 188, 316, 339, 419, 532, 597, 634, 641, 722, 761, 773, 790, 849, 904, 991, 1013, 1032, 1113, 1168, 1214, 1296, 1320, 1364, 1479, 1505, 1508, 1644, 1845, 3109, 3176, 3294, 3728
Zero-point energy: 243 kJ/mol
Entropy at 298.15 K (vibrations below 60 cm^-1 counted as 60): 399.0 J/(mol K)
Rotational constants (GHz): 3.434, 0.518, 0.483